Enthalpies of homolysis (computed, gas phase, 298.15 K, machine-learned potential, ±1.8 kJ/mol):

O=CCSCBr

bond: radicals formed | enthalpy of homolysis (kJ/mol)
C-Br: [CH2]SCC=O + bromine atom, [Br] | 263.2
C-S: [CH2]C=O + [S]CBr | 285.7
C-S: O=CC[S] + [CH2]Br | 308.3
C-C: formyl radical, [CH]=O + [CH2]SCBr | 322.0
C-H: O=C[CH]SCBr + hydrogen atom, [H] | 356.7
C-H: O=[C]CSCBr + hydrogen atom, [H] | 374.0
C-H: O=CCS[CH]Br + hydrogen atom, [H] | 394.5

O=CCSCC1CC1

C-S: [CH2]C=O + [S]CC1CC1 | 285.1
C-S: O=CC[S] + [CH2]C1CC1 | 307.8
C-C: formyl radical, [CH]=O + [CH2]SCC1CC1 | 324.2
C-H: O=C[CH]SCC1CC1 + hydrogen atom, [H] | 350.9
C-H: O=[C]CSCC1CC1 + hydrogen atom, [H] | 379.2
C-C: [CH2]SCC=O + [CH]1CC1 | 390.2
C-H: O=CCS[CH]C1CC1 + hydrogen atom, [H] | 392.7
C-H: O=CCSC[C]1CC1 + hydrogen atom, [H] | 449.3
C-H: O=CCSCC1[CH]C1 + hydrogen atom, [H] | 454.9

O=CCSCC=O

C-S: [CH2]C=O + O=CC[S] | 280.3
C-C: formyl radical, [CH]=O + [CH2]SCC=O | 317.1
C-H: O=C[CH]SCC=O + hydrogen atom, [H] | 349.8
C-H: O=[C]CSCC=O + hydrogen atom, [H] | 371.1

O=CCSCCCl

C-S: [CH2]C=O + [S]CCCl | 278.7
C-S: O=CC[S] + [CH2]CCl | 310.5
C-C: formyl radical, [CH]=O + [CH2]SCCCl | 317.0
C-C: [CH2]SCC=O + [CH2]Cl | 341.2
C-H: O=C[CH]SCCCl + hydrogen atom, [H] | 346.4
C-Cl: [CH2]CSCC=O + chlorine atom, [Cl] | 346.9
C-H: O=[C]CSCCCl + hydrogen atom, [H] | 377.5
C-H: O=CCS[CH]CCl + hydrogen atom, [H] | 388.6
C-H: O=CCSC[CH]Cl + hydrogen atom, [H] | 402.0

O=CCSCCl

C-S: [CH2]C=O + [S]CCl | 284.6
C-S: O=CC[S] + [CH2]Cl | 302.2
C-Cl: [CH2]SCC=O + chlorine atom, [Cl] | 319.5
C-C: formyl radical, [CH]=O + [CH2]SCCl | 322.4
C-H: O=C[CH]SCCl + hydrogen atom, [H] | 357.3
C-H: O=[C]CSCCl + hydrogen atom, [H] | 374.1
C-H: O=CCS[CH]Cl + hydrogen atom, [H] | 392.5

O=CCSCO

C-S: [CH2]C=O + OC[S] | 282.6
C-S: O=CC[S] + [CH2]O | 307.3
C-C: formyl radical, [CH]=O + [CH2]SCO | 322.8
C-H: O=C[CH]SCO + hydrogen atom, [H] | 334.0
C-O: [CH2]SCC=O + hydroxyl radical, [OH] | 372.1
C-H: O=[C]CSCO + hydrogen atom, [H] | 375.6
C-H: O=CCS[CH]O + hydrogen atom, [H] | 378.0
O-H: [O]CSCC=O + hydrogen atom, [H] | 440.8

O=CCSCS

C-S: [CH2]C=O + [S]CS | 283.3
C-S: [CH2]SCC=O + sulfanyl radical, [SH] | 285.1
C-S: O=CC[S] + [CH2]S | 288.4
C-C: formyl radical, [CH]=O + [CH2]SCS | 322.9
C-H: O=C[CH]SCS + hydrogen atom, [H] | 347.6
S-H: O=CCSC[S] + hydrogen atom, [H] | 367.0
C-H: O=[C]CSCS + hydrogen atom, [H] | 377.7
C-H: O=CCS[CH]S + hydrogen atom, [H] | 378.8

O=[N+]([O-])CSCBr

C-N: O=[N+][O-] + [CH2]SCBr | 219.7
C-Br: [CH2]SC[N+](=O)[O-] + bromine atom, [Br] | 267.1
C-S: [CH2][N+](=O)[O-] + [S]CBr | 307.3
C-S: O=[N+]([O-])C[S] + [CH2]Br | 311.3
C-H: O=[N+]([O-])[CH]SCBr + hydrogen atom, [H] | 388.3
C-H: O=[N+]([O-])CS[CH]Br + hydrogen atom, [H] | 399.4